# Conformers, computed (gas phase, atoms numbered as in the SMILES, hydrogens last, ±0.1 kcal/mol)

## CC(=O)O/C=C/C=C/C=C/S

conformer	shape	ΔE (kcal/mol)
1	C1-C2-O4-C5 180°; C2-O4-C5-C6 -180°; C5-C6-C7-C8 -180°; C7-C8-C9-C10 180°; C9-C10-S11-H21 0°	0.00
2	C1-C2-O4-C5 179°; C2-O4-C5-C6 -180°; C5-C6-C7-C8 30°; C7-C8-C9-C10 -180°; C9-C10-S11-H21 1°	3.13
3	C1-C2-O4-C5 179°; C2-O4-C5-C6 178°; C5-C6-C7-C8 179°; C7-C8-C9-C10 -28°; C9-C10-S11-H21 -4°	3.16
4	C1-C2-O4-C5 180°; C2-O4-C5-C6 0°; C5-C6-C7-C8 -180°; C7-C8-C9-C10 -180°; C9-C10-S11-H21 -1°	3.32
5	C1-C2-O4-C5 -179°; C2-O4-C5-C6 0°; C5-C6-C7-C8 180°; C7-C8-C9-C10 180°; C9-C10-S11-H21 -179°	3.59

## CC(=O)O/C=C/C=C/C=C\S

conformer	shape	ΔE (kcal/mol)
1	C1-C2-O4-C5 180°; C2-O4-C5-C6 179°; C5-C6-C7-C8 179°; C7-C8-C9-C10 178°; C9-C10-S11-H21 -2°	0.00
2	C1-C2-O4-C5 -178°; C2-O4-C5-C6 -179°; C5-C6-C7-C8 -178°; C7-C8-C9-C10 21°; C9-C10-S11-H21 168°	2.10
3	C1-C2-O4-C5 -179°; C2-O4-C5-C6 -174°; C5-C6-C7-C8 31°; C7-C8-C9-C10 -180°; C9-C10-S11-H21 -179°	2.66
4	C1-C2-O4-C5 179°; C2-O4-C5-C6 -4°; C5-C6-C7-C8 180°; C7-C8-C9-C10 180°; C9-C10-S11-H21 -180°	2.84
5	C1-C2-O4-C5 179°; C2-O4-C5-C6 -2°; C5-C6-C7-C8 -180°; C7-C8-C9-C10 -179°; C9-C10-S11-H21 0°	3.25

## FC(F)(F)[C@H]1CCC[C@H]1Cl

conformer	shape	ΔE (kcal/mol)
1	F1-C2-C5-C6 -171°	0.00
2	F1-C2-C5-C6 -63°	2.04

## FC(F)(F)[C@H]1CCC[C@@H]1Cl

conformer	shape	ΔE (kcal/mol)
1	F1-C2-C5-C6 -63°	0.00
2	F1-C2-C5-C6 -55°	0.60

## OCc1cccc2cc(C3CC3)[nH]c12

conformer	shape	ΔE (kcal/mol)
1	H15-O1-C2-C3 -57°; O1-C2-C3-C4 134°; C8-C9-C10-C11 -92°	0.00
2	H15-O1-C2-C3 57°; O1-C2-C3-C4 -136°; C8-C9-C10-C11 -93°	0.14
3	H15-O1-C2-C3 58°; O1-C2-C3-C4 -136°; C8-C9-C10-C11 148°	0.28
4	H15-O1-C2-C3 179°; O1-C2-C3-C4 -141°; C8-C9-C10-C11 23°; hydrogen bond N13-H···O1 2.26 Å	1.47
5	H15-O1-C2-C3 179°; O1-C2-C3-C4 -141°; C8-C9-C10-C11 -94°; hydrogen bond N13-H···O1 2.27 Å	1.65

## O=S(=O)(Nc1cccc(Br)c1)c1ccncc1

conformer	shape	ΔE (kcal/mol)
1	O1-S2-N4-C5 172°; S2-N4-C5-C6 64°; O1-S2-C12-C13 163°	0.00
2	O1-S2-N4-C5 -56°; S2-N4-C5-C6 67°; O1-S2-C12-C13 26°	0.02
3	O1-S2-N4-C5 58°; S2-N4-C5-C6 119°; O1-S2-C12-C13 -27°	0.09
4	O1-S2-N4-C5 -59°; S2-N4-C5-C6 -122°; O1-S2-C12-C13 24°	0.11
5	O1-S2-N4-C5 -164°; S2-N4-C5-C6 -93°; O1-S2-C12-C13 147°	2.90